## Reaction thermochemistry (computed, isolated molecules, 298.15 K, from a machine-learned potential, ±0.6 kcal/mol)

reaction: type | ΔH (kcal/mol)
- CC1CC(C#N)C(=O)O1 + methane, C ⇌ hydrogen cyanide, C#N + CC1CC(C)C(=O)O1: exchange of groups with methane | 3.4
- CC1CC(C#N)C(=O)O1 + chlorine, ClCl ⇌ CC1OC(=O)C(C#N)C1Cl + hydrogen chloride, Cl: chlorination of a saturated carbon | -27.0
- CC1CC(C#N)C(=O)O1 + chlorine, ClCl ⇌ N#CC1CC(CCl)OC1=O + hydrogen chloride, Cl: chlorination of a saturated carbon | -25.9
- CC1CC(C#N)C(=O)O1 + water, O ⇌ CC1CC(C(N)=O)C(=O)O1: addition of water to the C≡N bond | -24.6
- CC1CC(C#N)OC1=O + chlorine, ClCl ⇌ N#CC1CC(CCl)C(=O)O1 + hydrogen chloride, Cl: chlorination of a saturated carbon | -26.9
- CC1CC(C#N)OC1=O + methane, C ⇌ hydrogen cyanide, C#N + CC1CC(C)C(=O)O1: exchange of groups with methane | 1.3
- CC1CC(C#N)OC1=O + chlorine, ClCl ⇌ CC1(Cl)CC(C#N)OC1=O + hydrogen chloride, Cl: chlorination of a saturated carbon | -27.7
- CC1CC(C#N)OC1=O + water, O ⇌ CC1CC(C(N)=O)OC1=O: addition of water to the C≡N bond | -24.4
- CC1CC(C(=O)O)C(=O)O1 + methylamine, CN ⇌ CNC(=O)C1CC(C)OC1=O + water, O: condensation of the acid with methylamine | -10.1
- CC1CC(C(=O)O)C(=O)O1 ⇌ CC1CCC(=O)O1 + carbon dioxide, O=C=O: loss of carbon dioxide | -7.0
- CC1CC(C(=O)O)C(=O)O1 + methanol, CO ⇌ COC(=O)C1CC(C)OC1=O + water, O: esterification with methanol | -4.1
- CC1CC(C(=O)O)C(=O)O1 + methane, C ⇌ CC1CC(C)C(=O)O1 + formic acid, O=CO: exchange of groups with methane | 7.3
- CC1CC(C(=O)O)C(=O)O1 + chlorine, ClCl ⇌ CC1OC(=O)C(C(=O)O)C1Cl + hydrogen chloride, Cl: chlorination of a saturated carbon | -26.8
- CC1CC(C(=O)O)C(=O)O1 + chlorine, ClCl ⇌ O=C(O)C1CC(CCl)OC1=O + hydrogen chloride, Cl: chlorination of a saturated carbon | -25.0
- CC1CC(C(=O)O)OC1=O ⇌ CC1CCOC1=O + carbon dioxide, O=C=O: loss of carbon dioxide | -7.8
- CC1CC(C(=O)O)OC1=O + methane, C ⇌ CC1CC(C)C(=O)O1 + formic acid, O=CO: exchange of groups with methane | 3.7
- CC1CC(C(=O)O)OC1=O + chlorine, ClCl ⇌ O=C1OC(C(=O)O)CC1CCl + hydrogen chloride, Cl: chlorination of a saturated carbon | -27.5
- CC1CC(C(=O)O)OC1=O + methanol, CO ⇌ COC(=O)C1CC(C)C(=O)O1 + water, O: esterification with methanol | -5.5
- CC1CC(C(=O)O)OC1=O + chlorine, ClCl ⇌ CC1C(=O)OC(C(=O)O)C1Cl + hydrogen chloride, Cl: chlorination of a saturated carbon | -27.3
- CC1CC(C(=O)O)OC1=O + methylamine, CN ⇌ CNC(=O)C1CC(C)C(=O)O1 + water, O: condensation of the acid with methylamine | -11.4
- CC1CC(C(C)(C)C)C(=O)O1 + methane, C ⇌ ethane, CC + CC1CC(C(C)C)C(=O)O1: exchange of groups with methane | 4.5
- CC1CC(C(C)(C)C)C(=O)O1 + methane, C ⇌ isobutane, CC(C)C + CC1CC(C)C(=O)O1: exchange of groups with methane | 4.1
- CC1CC(C(C)(C)C)C(=O)O1 + chlorine, ClCl ⇌ CC(C)(C)C1CC(CCl)OC1=O + hydrogen chloride, Cl: chlorination of a saturated carbon | -27.0
- CC1CC(C(C)(C)C)C(=O)O1 + chlorine, ClCl ⇌ CC1CC(Cl)(C(C)(C)C)C(=O)O1 + hydrogen chloride, Cl: chlorination of a saturated carbon | -28.0
- CC1CC(C(C)(C)C)OC1=O + chlorine, ClCl ⇌ CC1CC(Cl)(C(C)(C)C)OC1=O + hydrogen chloride, Cl: chlorination of a saturated carbon | -31.9
- CC1CC(C(C)(C)C)OC1=O + chlorine, ClCl ⇌ CC1C(=O)OC(C(C)(C)C)C1Cl + hydrogen chloride, Cl: chlorination of a saturated carbon | -28.6
- CC1CC(C(C)(C)C)OC1=O + methane, C ⇌ ethane, CC + CC1CC(C(C)C)OC1=O: exchange of groups with methane | 4.6
- CC1CC(C(C)(C)C)OC1=O + methane, C ⇌ isobutane, CC(C)C + CC1CC(C)C(=O)O1: exchange of groups with methane | 4.7
- CC1CC(C(N)=O)OC1=O + chlorine, ClCl ⇌ CC1(Cl)CC(C(N)=O)OC1=O + hydrogen chloride, Cl: chlorination of a saturated carbon | -28.3
- CC1CC(C(N)=O)OC1=O + methane, C ⇌ CC1CC(C)C(=O)O1 + formamide, NC=O: exchange of groups with methane | 7.4
- CC1CC(C(N)=O)OC1=O + water, O ⇌ CC1CC(C(=O)O)OC1=O + ammonia, N: hydrolysis of the C(=O)-N bond | 5.4
- CC1CC(C(N)=O)OC1=O + chlorine, ClCl ⇌ CC1C(=O)OC(C(N)=O)C1Cl + hydrogen chloride, Cl: chlorination of a saturated carbon | -27.9
- CC1CC(C2CC2)OC1=O + hydrogen, [H][H] ⇌ CCCC1CC(C)C(=O)O1: opening of the three-membered ring with hydrogen | -36.5
- CC1CC(C2CC2)OC1=O + chlorine, ClCl ⇌ CC1(Cl)CC(C2CC2)OC1=O + hydrogen chloride, Cl: chlorination of a saturated carbon | -29.3
- CC1CC(C2CC2)OC1=O + chlorine, ClCl ⇌ O=C1OC(C2CC2)CC1CCl + hydrogen chloride, Cl: chlorination of a saturated carbon | -27.9
- CC1CC(C2CC2)OC1=O + hydrogen, [H][H] ⇌ CC1CC(C(C)C)OC1=O: opening of the three-membered ring with hydrogen | -38.2
- CC1CC(C=O)OC1=O + hydroxylamine, NO ⇌ CC1CC(C=NO)OC1=O + water, O: oxime formation | -14.2
- CC1CC(C=O)OC1=O + chlorine, ClCl ⇌ CC1(Cl)CC(C=O)OC1=O + hydrogen chloride, Cl: chlorination of a saturated carbon | -28.7
- CC1CC(C=O)OC1=O + hydrogen cyanide, C#N ⇌ CC1CC(C(O)C#N)OC1=O: addition of hydrogen cyanide to the carbonyl group | -15.7
- CC1CC(C=O)OC1=O + chlorine, ClCl ⇌ O=CC1CC(CCl)C(=O)O1 + hydrogen chloride, Cl: chlorination of a saturated carbon | -27.1
- CC1CC(C=O)OC1=O + methanol, CO ⇌ COC(O)C1CC(C)C(=O)O1: addition of methanol to the carbonyl group | -16.0
- CC1CC(C=O)OC1=O + water, O ⇌ CC1CC(C(O)O)OC1=O: hydration of the carbonyl group | -10.3
- CC1CC(C=O)OC1=O + hydrogen peroxide, OO ⇌ CC1CC(C(=O)O)OC1=O + water, O: oxidation of the C(=O)-H group with hydrogen peroxide | -87.4
- CC1CC(C=O)OC1=O + methylamine, CN ⇌ CN=CC1CC(C)C(=O)O1 + water, O: imine formation with methylamine | -6.8
- CC1CC(CN)C(=O)O1 + methane, C ⇌ CC1CC(C)C(=O)O1 + methylamine, CN: exchange of groups with methane | 6.0
- CC1CC(CN)C(=O)O1 + chlorine, ClCl ⇌ CC1OC(=O)C(CN)C1Cl + hydrogen chloride, Cl: chlorination of a saturated carbon | -28.5
- CC1CC(CN)C(=O)O1 + chlorine, ClCl ⇌ CC1CC(Cl)(CN)C(=O)O1 + hydrogen chloride, Cl: chlorination of a saturated carbon | -29.5
- CC1CC(Cl)OC1=O + chlorine, ClCl ⇌ O=C1OC(Cl)CC1CCl + hydrogen chloride, Cl: chlorination of a saturated carbon | -27.1
- CC1CC(Cl)OC1=O ⇌ CC1C=COC1=O + hydrogen chloride, Cl: loss of hydrogen chloride | 16.2
- CC1CC(Cl)OC1=O + water, O ⇌ CC1CC(O)OC1=O + hydrogen chloride, Cl: exchange of chlorine for hydroxyl | -1.7
- CC1CC(Cl)OC1=O + chlorine, ClCl ⇌ CC1CC(Cl)(Cl)OC1=O + hydrogen chloride, Cl: chlorination of a saturated carbon | -26.0
- CC1CC(S(C)(=O)=O)OC1=O + chlorine, ClCl ⇌ CC1CC(Cl)(S(C)(=O)=O)OC1=O + hydrogen chloride, Cl: chlorination of a saturated carbon | -27.6
- CC1CC(S(C)(=O)=O)OC1=O + chlorine, ClCl ⇌ CC1CC(S(=O)(=O)CCl)OC1=O + hydrogen chloride, Cl: chlorination of a saturated carbon | -22.4